Isomers, computed (isolated molecules, 298.15 K, machine-learned potential, ±0.011 eV)

C6H10O4:

isomer: ΔH relative to the lowest isomer listed (eV)
CO/C(O)=C/C(=O)CCO: 0.000
CO/C(O)=C\C(=O)CCO: 0.672

C12H16F3NO2S2:

O=S(=O)(Nc1ccsc1)[C@H]1CCCC[C@H](C(F)(F)F)C1: 0.000
O=S(=O)(Nc1ccsc1)[C@H]1CCCC[C@@H](C(F)(F)F)C1: 0.026

C10H16N2O4S2:

C[C@H]1[C@H](NO)CC[C@@H]1S(=O)(=O)c1cscc1NO: 0.000
C[C@@H]1[C@H](NO)CC[C@H]1S(=O)(=O)c1cscc1NO: 0.095
C[C@H]1[C@H](NO)CC[C@H]1S(=O)(=O)c1cscc1NO: 0.130
C[C@H]1[C@@H](NO)CC[C@H]1S(=O)(=O)c1cscc1NO: 0.196

C10H20N2OS:

CC[C@](C)(/C=N/O)N1CCC[C@H]1SC: 0.000
CC[C@](C)(/C=N/O)N1CCC[C@@H]1SC: 0.032
CC[C@](C)(/C=N\O)N1CCC[C@H]1SC: 0.162
CC[C@](C)(/C=N\O)N1CCC[C@@H]1SC: 0.183